Proton affinities (computed, isolated molecules, 298.15 K, from a machine-learned potential, ±2 kJ/mol):

**CN(C)C=CCS(C)(=O)=O**

| ion formed | atom | proton affinity (kJ/mol) |
| --- | --- | --- |
| C[NH+](C)C=CCS(C)(=O)=O | N | 947.5 |

**CN(C)C=CCc1ccncc1**

| ion formed | atom | proton affinity (kJ/mol) |
| --- | --- | --- |
| CN(C)C=CCc1cc[nH+]cc1 | N | 969.9 |
| C[NH+](C)C=CCc1ccncc1 | N | 941.9 |

**CN(C)CC=CC1CC1**

| ion formed | atom | proton affinity (kJ/mol) |
| --- | --- | --- |
| C[NH+](C)CC=CC1CC1 | N | 974.8 |

**CN(C)CC=CC=O**

| ion formed | atom | proton affinity (kJ/mol) |
| --- | --- | --- |
| C[NH+](C)CC=CC=O | N | 969.0 |
| CN(C)CC=CC=[OH+] | O | 844.7 |